# Reaction thermochemistry, calculated (isolated molecules, 298.15 K, from a machine-learned potential, ±0.6 kcal/mol)

| reaction | reaction enthalpy (kcal/mol) | Gibbs energy of reaction (kcal/mol) |
| --- | --- | --- |
| N=CCc1ccco1 + C -> C=N + CCc1ccco1 | 7.5 | 6.0 |
| N=CCc1ccco1 + ClCl -> N=CCc1cc(Cl)co1 + Cl | -25.8 | -25.0 |
| N=CCc1ccco1 + ClCl -> N=CC(Cl)c1ccco1 + Cl | -27.1 | -26.4 |
| N=CCc1ccco1 + [H][H] -> NCCc1ccco1 | -23.9 | -14.9 |
| N=CCc1ccco1 + C -> CC=N + Cc1ccco1 | 1.6 | -0.2 |
| N=CCc1ccco1 + ClCl -> N=CCc1occc1Cl + Cl | -26.3 | -25.8 |
| N=CCc1ccco1 + O[N+](=O)[O-] -> N=CCc1occc1[N+](=O)[O-] + O | -28.5 | -26.6 |
| N=CCc1ccco1 + O[N+](=O)[O-] -> N=CCc1ccc([N+](=O)[O-])o1 + O | -25.9 | -24.5 |
| N=CCc1cccs1 + C -> C=N + CCc1cccs1 | 8.0 | 6.1 |
| N=CCc1cccs1 + ClCl -> N=CCc1sccc1Cl + Cl | -28.5 | -28.2 |
| N=CCc1cccs1 + O[N+](=O)[O-] -> N=CCc1ccc([N+](=O)[O-])s1 + O | -26.5 | -25.4 |
| N=CCc1cccs1 + O[N+](=O)[O-] -> N=CCc1sccc1[N+](=O)[O-] + O | -29.2 | -27.7 |
| N=CCc1cccs1 + C -> CC=N + Cc1cccs1 | 2.4 | 0.0 |
| N=CCc1cccs1 + ClCl -> N=CC(Cl)c1cccs1 + Cl | -27.4 | -26.9 |
| N=CCc1cccs1 + [H][H] -> NCCc1cccs1 | -23.7 | -14.9 |
| N=CCc1cccs1 + ClCl -> N=CCc1ccc(Cl)s1 + Cl | -25.3 | -25.2 |